# Geometry (calculated, gas phase, Å, at the energy minimum)

29
C13H15N
C 2.6639 -0.7814 0.0539
H 2.7964 -1.7707 -0.3614
H 5.3982 2.3281 0.8220
H 0.4791 0.9691 1.9520
H -0.4178 0.3004 -0.6899
C -3.4962 -1.2874 -0.3873
H -3.2925 -2.0529 0.3450
C 2.3265 1.7373 1.1573
C -4.8917 -0.7047 -0.3576
C 3.6139 0.2085 -0.1518
C 1.5164 -0.5079 0.7988
N 0.5908 -1.5443 1.0477
C -1.1158 -0.4440 -0.3327
C -4.5088 -1.6456 -1.4529
H -4.9112 -2.6462 -1.4320
H 4.8588 2.5606 -0.8350
H -1.2589 -2.2833 0.8312
C -2.3902 -0.3966 -0.7602
C 4.5247 2.5316 0.2014
C 1.3573 0.7589 1.3564
H -4.9880 0.3425 -0.6022
H 4.1520 3.5195 0.4657
C 3.4664 1.4829 0.3993
H -5.5586 -1.0582 0.4129
C -0.5933 -1.4676 0.5649
H -4.3467 -1.2370 -2.4389
H -2.6563 0.3883 -1.4620
H 4.4921 -0.0156 -0.7444
H 2.1896 2.7159 1.5997

Structure: Cc1ccc(/N=C\C=C/C2CC2)cc1

29
C13H15N
C -2.0110 -4.2154 -1.0119
C 1.3950 1.8826 1.4906
H -0.2968 -0.5841 -0.0345
C 0.0824 4.8709 -0.4639
H -0.3986 4.8791 -1.4404
H 0.5896 3.8001 1.9842
H -0.6493 5.1854 0.2787
C 1.7155 0.9849 0.4732
H -3.5000 -3.8940 0.6021
N 2.3153 -0.2506 0.8026
C -2.4522 -4.0591 0.4067
H 1.7673 0.6724 -1.6453
C 0.6301 3.5091 -0.1406
H 0.8771 5.6179 -0.4796
H 1.5743 1.5983 2.5182
C 0.9704 2.6096 -1.1486
C -0.3072 -2.6870 0.1392
C -1.6914 -2.9390 -0.2674
H -1.9271 -4.6194 1.1654
H -2.7565 -4.1587 -1.7893
C 1.6462 -1.3304 0.6527
H 0.8140 2.8870 -2.1834
C 1.5049 1.3600 -0.8524
H -2.2643 -2.0644 -0.5410
C 0.8474 3.1204 1.1817
H 0.2851 -3.5611 0.4011
C 0.2643 -1.4756 0.2146
H -1.1876 -4.8835 -1.2157
H 2.1631 -2.2556 0.9031

Structure: Cc1ccc(/N=C\C=C\C2CC2)cc1